Conformers, calculated (gas phase, atoms numbered as in the SMILES, hydrogens last, ±0.4 kJ/mol):

**FC(F)[C@@H]1C[C@@]2(O[C@H]3CCCN3)CC[C@H](Cl)C[C@H]2N1**

| conformer | shape | ΔE (kJ/mol) |
| --- | --- | --- |
| 1 | F1-C2-C4-C5 -174°; C5-C6-O7-C8 82°; C6-O7-C8-C9 -170°; C5 on C6 equatorial; O7 on C6 axial; Cl16 on C15 equatorial; N19 on C18 axial | 0.0 |
| 2 | F1-C2-C4-C5 -63°; C5-C6-O7-C8 -71°; C6-O7-C8-C9 156°; C5 on C6 equatorial; O7 on C6 axial; Cl16 on C15 equatorial; N19 on C18 axial | 1.6 |
| 3 | F1-C2-C4-C5 65°; C5-C6-O7-C8 81°; C6-O7-C8-C9 -169°; C5 on C6 equatorial; O7 on C6 axial; Cl16 on C15 equatorial; N19 on C18 axial | 6.6 |
| 4 | F1-C2-C4-C5 -62°; C5-C6-O7-C8 40°; C6-O7-C8-C9 -84°; C5 on C6 equatorial; O7 on C6 axial; Cl16 on C15 equatorial; N19 on C18 axial | 17.6 |
| 5 | F1-C2-C4-C5 -63°; C5-C6-O7-C8 -82°; C6-O7-C8-C9 75°; C5 on C6 equatorial; O7 on C6 axial; Cl16 on C15 equatorial; N19 on C18 axial | 23.1 |

**FC(F)[C@@H]1C[C@]2(O[C@@H]3CCCN3)CC[C@@H](Cl)C[C@H]2N1**

| conformer | shape | ΔE (kJ/mol) |
| --- | --- | --- |
| 1 | F1-C2-C4-C5 177°; C5-C6-O7-C8 36°; C6-O7-C8-C9 -160°; C5 on C6 equatorial; O7 on C6 axial; Cl16 on C15 equatorial; N19 on C18 equatorial; hydrogen bond N12-H···N19 2.18 Å | 0.0 |
| 2 | F1-C2-C4-C5 -53°; C5-C6-O7-C8 -59°; C6-O7-C8-C9 -145°; C5 on C6 equatorial; O7 on C6 axial; Cl16 on C15 equatorial; N19 on C18 equatorial | 1.3 |
| 3 | F1-C2-C4-C5 61°; C5-C6-O7-C8 -56°; C6-O7-C8-C9 -158°; C5 on C6 equatorial; O7 on C6 axial; Cl16 on C15 equatorial; N19 on C18 equatorial | 5.7 |
| 4 | F1-C2-C4-C5 179°; C5-C6-O7-C8 -59°; C6-O7-C8-C9 -143°; C5 on C6 equatorial; O7 on C6 axial; Cl16 on C15 equatorial; N19 on C18 equatorial | 7.0 |
| 5 | F1-C2-C4-C5 178°; C5-C6-O7-C8 -56°; C6-O7-C8-C9 -147°; C5 on C6 equatorial; O7 on C6 axial; Cl16 on C15 equatorial; N19 on C18 equatorial | 8.7 |

**CC(=O)[C@@H]1[C@@H](OC(F)(F)F)CN[C@@H]2CCN[C@@]12CS(N)(=O)=O**

| conformer | shape | ΔE (kJ/mol) |
| --- | --- | --- |
| 1 | C1-C2-C4-C5 -146°; C4-C5-O6-C7 -145°; C5-O6-C7-F8 60°; N16-C17-C18-S19 17°; C17-C18-S19-N20 166°; C2 on C4 equatorial; O6 on C5 equatorial; C14 on C13 equatorial; N16 on C17 equatorial; C18 on C17 axial; hydrogen bond N16-H···O22 2.20 Å | 0.0 |
| 2 | C1-C2-C4-C5 -28°; C4-C5-O6-C7 -151°; C5-O6-C7-F8 174°; N16-C17-C18-S19 82°; C17-C18-S19-N20 -60°; C2 on C4 equatorial; O6 on C5 equatorial; C14 on C13 equatorial; N16 on C17 equatorial; C18 on C17 axial; hydrogen bond N16-H···O3 2.29 Å; hydrogen bond N20-H···O3 2.01 Å | 12.8 |
| 3 | C1-C2-C4-C5 -122°; C4-C5-O6-C7 -141°; C5-O6-C7-F8 64°; N16-C17-C18-S19 -151°; C17-C18-S19-N20 -177°; C2 on C4 equatorial; O6 on C5 equatorial; C14 on C13 equatorial; N16 on C17 equatorial; C18 on C17 axial; hydrogen bond N12-H···O22 2.24 Å | 20.8 |
| 4 | C1-C2-C4-C5 -14°; C4-C5-O6-C7 -155°; C5-O6-C7-F8 -71°; N16-C17-C18-S19 68°; C17-C18-S19-N20 -172°; C2 on C4 equatorial; O6 on C5 equatorial; C14 on C13 equatorial; N16 on C17 equatorial; C18 on C17 axial | 23.5 |
| 5 | C1-C2-C4-C5 -143°; C4-C5-O6-C7 -96°; C5-O6-C7-F8 56°; N16-C17-C18-S19 24°; C17-C18-S19-N20 170° | 33.9 |

**CC(=O)[C@@H]1[C@@H](OC(F)(F)F)CN[C@H]2CCN[C@]21CS(N)(=O)=O**

| conformer | shape | ΔE (kJ/mol) |
| --- | --- | --- |
| 1 | C1-C2-C4-C5 -136°; C4-C5-O6-C7 -145°; C5-O6-C7-F8 -177°; N16-C17-C18-S19 -80°; C17-C18-S19-N20 169°; C2 on C4 equatorial; O6 on C5 equatorial; C14 on C13 axial; N16 on C17 equatorial; C18 on C17 axial; hydrogen bond N16-H···O22 2.27 Å | 0.0 |
| 2 | C1-C2-C4-C5 -135°; C4-C5-O6-C7 -145°; C5-O6-C7-F8 -58°; N16-C17-C18-S19 -80°; C17-C18-S19-N20 169°; C2 on C4 equatorial; O6 on C5 equatorial; C14 on C13 axial; N16 on C17 equatorial; C18 on C17 axial; hydrogen bond N16-H···O22 2.26 Å | 2.6 |
| 3 | C1-C2-C4-C5 -134°; C4-C5-O6-C7 -145°; C5-O6-C7-F8 63°; N16-C17-C18-S19 -64°; C17-C18-S19-N20 171°; C2 on C4 equatorial; O6 on C5 equatorial; C14 on C13 axial; N16 on C17 equatorial; C18 on C17 axial; hydrogen bond N16-H···O22 2.08 Å | 5.9 |
| 4 | C1-C2-C4-C5 -136°; C4-C5-O6-C7 -145°; C5-O6-C7-F8 -57°; N16-C17-C18-S19 -86°; C17-C18-S19-N20 53°; C2 on C4 equatorial; O6 on C5 equatorial; C14 on C13 axial; N16 on C17 equatorial; C18 on C17 axial | 10.6 |
| 5 | C1-C2-C4-C5 -76°; C4-C5-O6-C7 -100°; C5-O6-C7-F8 177°; N16-C17-C18-S19 65°; C17-C18-S19-N20 77°; C2 on C4 axial; O6 on C5 axial; C14 on C13 equatorial; N16 on C17 axial; C18 on C17 equatorial; hydrogen bond N16-H···O22 2.18 Å | 13.7 |

**C=C[C@@H]1[C@@H](Oc2nccnn2)[C@@H](B(O)O)CS[C@@H]1CCO**

| conformer | shape | ΔE (kJ/mol) |
| --- | --- | --- |
| 1 | C1-C2-C3-C4 111°; C3-C4-O5-C6 -76°; C4-O5-C6-N7 176°; C4-C12-B13-O14 134°; C12-B13-O14-H30 -4°; C2 on C3 axial; O5 on C4 axial; B13 on C12 equatorial; C19 on C18 equatorial | 0.0 |
| 2 | C1-C2-C3-C4 -98°; C3-C4-O5-C6 -112°; C4-O5-C6-N7 -21°; C4-C12-B13-O14 168°; C12-B13-O14-H30 -3°; C2 on C3 axial; O5 on C4 axial; B13 on C12 equatorial; C19 on C18 equatorial; hydrogen bond O15-H···N7 1.98 Å | 4.7 |
| 3 | C1-C2-C3-C4 89°; C3-C4-O5-C6 -111°; C4-O5-C6-N7 -27°; C4-C12-B13-O14 -13°; C12-B13-O14-H30 9°; C2 on C3 axial; O5 on C4 axial; B13 on C12 equatorial; C19 on C18 equatorial; hydrogen bond O14-H···N7 1.95 Å | 5.2 |
| 4 | C1-C2-C3-C4 -100°; C3-C4-O5-C6 -142°; C4-O5-C6-N7 -175°; C4-C12-B13-O14 -95°; C12-B13-O14-H30 5°; C2 on C3 axial; O5 on C4 axial; B13 on C12 equatorial; C19 on C18 equatorial | 6.6 |

**C=C[C@@H]1[C@@H](Oc2nccnn2)[C@@H](B(O)O)CS[C@H]1CCO**

| conformer | shape | ΔE (kJ/mol) |
| --- | --- | --- |
| 1 | C1-C2-C3-C4 -108°; C3-C4-O5-C6 -98°; C4-O5-C6-N7 174°; C4-C12-B13-O14 157°; C12-B13-O14-H30 177°; C2 on C3 equatorial; O5 on C4 equatorial; B13 on C12 axial; C19 on C18 equatorial | 0.0 |
| 2 | C1-C2-C3-C4 -98°; C3-C4-O5-C6 -78°; C4-O5-C6-N7 1°; C4-C12-B13-O14 48°; C12-B13-O14-H30 -3°; C2 on C3 axial; O5 on C4 axial; B13 on C12 equatorial; C19 on C18 axial | 12.2 |
| 3 | C1-C2-C3-C4 -98°; C3-C4-O5-C6 -106°; C4-O5-C6-N7 -28°; C4-C12-B13-O14 168°; C12-B13-O14-H30 -2°; C2 on C3 axial; O5 on C4 axial; B13 on C12 equatorial; C19 on C18 axial; hydrogen bond O15-H···N7 2.00 Å | 23.1 |
| 4 | C1-C2-C3-C4 -118°; C3-C4-O5-C6 -153°; C4-O5-C6-N7 180°; C4-C12-B13-O14 -3°; C12-B13-O14-H30 -179°; C2 on C3 equatorial; O5 on C4 equatorial; B13 on C12 axial; C19 on C18 equatorial | 25.4 |
| 5 | C1-C2-C3-C4 -121°; C3-C4-O5-C6 56°; C4-O5-C6-N7 -175°; C4-C12-B13-O14 88°; C12-B13-O14-H30 -6°; C2 on C3 equatorial; O5 on C4 equatorial; B13 on C12 axial; C19 on C18 equatorial | 25.7 |